**Computed geometry and vibrations (gas phase, Å, at the energy minimum)**

**O=C(Nc1ccccc1)N1CC[C@H]2[C@H](SCF)S[C@@H]2C1, C14H17FN2OS2**

Harmonic vibrations (cm^-1): 17, 20, 32, 52, 70, 71, 86, 122, 145, 186, 218, 220, 253, 284, 323, 354, 357, 376, 405, 412, 417, 443, 477, 478, 511, 518, 564, 609, 629, 648, 677, 701, 754, 763, 769, 782, 816, 828, 840, 872, 890, 913, 916, 949, 958, 974, 980, 1001, 1012, 1016, 1037, 1053, 1075, 1092, 1110, 1126, 1154, 1156, 1172, 1175, 1201, 1201, 1232, 1235, 1261, 1271, 1283, 1289, 1322, 1335, 1340, 1356, 1358, 1360, 1388, 1397, 1414, 1428, 1475, 1477, 1481, 1495, 1503, 1537, 1563, 1646, 1654, 1742, 3032, 3042, 3044, 3052, 3061, 3072, 3080, 3106, 3141, 3147, 3159, 3162, 3186, 3195, 3210, 3254, 3646
Zero-point energy: 186.8 kcal/mol
Entropy at 298.15 K (vibrations below 60 cm^-1 counted as 60): 586.5 J/(mol K)
Rotational constants (GHz): 0.803, 0.113, 0.108

37
O=C(Nc1ccccc1)N1CC[C@H]2[C@H](SCF)S[C@@H]2C1
O -0.627 1.732 -1.315
C -0.213 1.343 -0.239
N 0.997 1.734 0.295
C 1.912 2.629 -0.290
C 1.964 2.889 -1.660
C 2.932 3.759 -2.151
C 3.849 4.372 -1.305
C 3.796 4.104 0.058
C 2.834 3.241 0.562
N -0.949 0.491 0.576
C -2.245 0.078 0.019
C -2.169 -1.199 -0.834
C -1.498 -2.214 0.062
C -0.995 -3.615 -0.293
S -2.094 -5.025 -0.260
C -2.799 -4.881 1.368
F -3.827 -3.951 1.430
S 0.323 -3.442 1.015
C -0.135 -1.730 0.534
C -0.293 -0.515 1.422
H 1.101 1.627 1.287
H 1.250 2.429 -2.321
H 2.962 3.957 -3.213
H 4.592 5.048 -1.701
H 4.498 4.570 0.734
H 2.794 3.039 1.626
H -2.911 -0.101 0.866
H -2.630 0.911 -0.559
H -3.175 -1.504 -1.125
H -1.585 -1.010 -1.736
H -2.112 -2.334 0.959
H -0.509 -3.653 -1.269
H -3.210 -5.854 1.625
H -2.030 -4.581 2.077
H 0.492 -1.456 -0.319
H 0.654 -0.149 1.807
H -0.942 -0.739 2.271

**COC(=O)[C@H]1C[C@@H](C=O)CCC1=O, C9H12O4**

Harmonic vibrations (cm^-1): 25, 72, 89, 107, 138, 155, 160, 206, 250, 294, 311, 360, 387, 425, 454, 500, 569, 617, 660, 757, 764, 773, 786, 856, 922, 929, 948, 1000, 1010, 1039, 1076, 1093, 1119, 1158, 1181, 1187, 1219, 1235, 1251, 1270, 1293, 1317, 1332, 1352, 1379, 1385, 1393, 1424, 1478, 1482, 1487, 1495, 1498, 1508, 1771, 1774, 1792, 2961, 3010, 3046, 3056, 3057, 3069, 3073, 3105, 3109, 3131, 3154, 3188
Zero-point energy: 127.9 kcal/mol
Entropy at 298.15 K (vibrations below 60 cm^-1 counted as 60): 463.4 J/(mol K)
Rotational constants (GHz): 0.995, 0.815, 0.603

25
COC(=O)[C@H]1C[C@@H](C=O)CCC1=O
C -3.193 0.479 1.102
O -2.142 0.798 0.177
C -0.935 0.938 0.729
O -0.717 0.827 1.909
C 0.113 1.282 -0.312
C 1.523 0.956 0.195
C 1.820 -0.550 0.199
C 1.147 -1.261 1.354
O 0.479 -2.260 1.237
C 1.513 -1.200 -1.146
C 0.082 -0.909 -1.616
C -0.156 0.577 -1.637
O -0.463 1.194 -2.630
H -4.096 0.431 0.505
H -3.270 1.251 1.862
H -2.990 -0.476 1.577
H 0.017 2.353 -0.500
H 1.648 1.373 1.194
H 2.242 1.447 -0.461
H 2.890 -0.658 0.412
H 1.333 -0.818 2.347
H 1.655 -2.277 -1.073
H 2.218 -0.821 -1.889
H -0.620 -1.371 -0.920
H -0.099 -1.305 -2.612